**Isomers of C10H17FN4OS (computed, gas phase, 298.15 K, machine-learned potential, ±1.1 kJ/mol)**

isomer,ΔH relative to the lowest isomer listed (kJ/mol)
ON[C@H]1CCCC[C@@H](Cn2cnc(F)n2)SC1,0
ON[C@H]1CCCC[C@H](Cn2cnc(F)n2)SC1,2